## Computed proton affinity by substituent (isolated molecules, 298.15 K, ±3 kJ/mol)

substituent,molecule,product,proton affinity (kJ/mol)
cyano,CN(C)c1cccc(NC(=O)CC#N)c1,CN(C)c1cccc(NC(=[OH+])CC#N)c1,865.7
trifluoromethyl,CN(C)c1cccc(NC(=O)CC(F)(F)F)c1,CN(C)c1cccc(NC(=[OH+])CC(F)(F)F)c1,893.7
fluoro,CN(C)c1cccc(NC(=O)CF)c1,CN(C)c1cccc(NC(=[OH+])CF)c1,895.2
methoxy,COCC(=O)Nc1cccc(N(C)C)c1,COCC(=[OH+])Nc1cccc(N(C)C)c1,909.6
carboxy,CN(C)c1cccc(NC(=O)CC(=O)O)c1,CN(C)c1cccc(NC(=[OH+])CC(=O)O)c1,912.5
acetoxy,CC(=O)OCC(=O)Nc1cccc(N(C)C)c1,CC(=O)OCC(=[OH+])Nc1cccc(N(C)C)c1,916.8
methoxycarbonyl,COC(=O)CC(=O)Nc1cccc(N(C)C)c1,COC(=O)CC(=[OH+])Nc1cccc(N(C)C)c1,925.8
ethyl,CCCC(=O)Nc1cccc(N(C)C)c1,CCCC(=[OH+])Nc1cccc(N(C)C)c1,929.1
dimethylamino,CN(C)CC(=O)Nc1cccc(N(C)C)c1,CN(C)CC(=[OH+])Nc1cccc(N(C)C)c1,937.8
acetamido,CC(=O)NCC(=O)Nc1cccc(N(C)C)c1,CC(=O)NCC(=[OH+])Nc1cccc(N(C)C)c1,938.7
carbamoyl,CN(C)c1cccc(NC(=O)CC(N)=O)c1,CN(C)c1cccc(NC(=[OH+])CC(N)=O)c1,944.3
aminomethyl,CN(C)c1cccc(NC(=O)CCN)c1,CN(C)c1cccc(NC(=[OH+])CCN)c1,970.3